# Calculated conformers (gas phase, atoms numbered as in the SMILES, hydrogens last, machine-learned potential, ±0.4 kJ/mol)

## C1CC[C@@H]2OCC[C@@H]3CCSC[C@@]32CC1

conformer: shape | energy above the lowest (kJ/mol)
- 1: C3 on C4 equatorial; C9 on C8 equatorial; C12 on C13 axial; C14 on C13 equatorial; C7 on C8 axial; C14 on C13 axial; C4 on C13 equatorial | 0.00
- 2: differs in other angles | 18.52
- 3: differs in other angles | 20.72
- 4: differs in other angles | 28.49
- 5: differs in other angles | 31.33

## C1CC[C@@H]2OCC[C@@H]3CCSC[C@]32CC1

- 1: C3 on C4 equatorial; C9 on C8 equatorial; C12 on C13 equatorial; C14 on C13 axial; C7 on C8 equatorial; C14 on C13 axial; C4 on C13 equatorial | 0.00
- 2: C3 on C4 equatorial; C9 on C8 equatorial; C12 on C13 equatorial; C14 on C13 axial; C7 on C8 equatorial; C14 on C13 axial; C4 on C13 equatorial | 4.34
- 3: differs in other angles | 18.50
- 4: differs in other angles | 31.87

## C1CC[C@@H]2OCC[C@H]3CCSC[C@]32CC1

- 1: differs in other angles | 0.00
- 2: differs in other angles | 6.30
- 3: differs in other angles | 7.92
- 4: differs in other angles | 15.08

## COP(=O)(OC)OCC(=O)CS

- 1: C1-O2-P3-O4 -179°; O2-P3-O5-C6 -177°; O2-P3-O7-C8 108°; P3-O7-C8-C9 75°; O7-C8-C9-O10 20° | 0.00
- 2: C1-O2-P3-O4 -41°; O2-P3-O5-C6 72°; O2-P3-O7-C8 -139°; P3-O7-C8-C9 79°; O7-C8-C9-O10 10° | 1.26
- 3: C1-O2-P3-O4 -54°; O2-P3-O5-C6 -56°; O2-P3-O7-C8 -156°; P3-O7-C8-C9 -99°; O7-C8-C9-O10 7° | 2.72
- 4: C1-O2-P3-O4 178°; O2-P3-O5-C6 170°; O2-P3-O7-C8 -83°; P3-O7-C8-C9 -87°; O7-C8-C9-O10 172° | 4.19
- 5: C1-O2-P3-O4 179°; O2-P3-O5-C6 -179°; O2-P3-O7-C8 110°; P3-O7-C8-C9 71°; O7-C8-C9-O10 37° | 5.39